# Conformers (computed, isolated molecules, atoms numbered as in the SMILES, hydrogens last, from a machine-learned potential, ±0.4 kJ/mol)

## CCO[C@H]1CC[C@](O)(C(=O)O)[C@H](CN)C1

| conformer | shape | relative energy (kJ/mol) |
| --- | --- | --- |
| 1 | C1-C2-O3-C4 -83°; C2-O3-C4-C5 153°; C6-C7-O8-H26 156°; C6-C7-C9-O10 -78°; C7-C9-O11-H27 4°; O3 on C4 axial; O8 on C7 equatorial; C9 on C7 axial; C13 on C12 equatorial; hydrogen bond O8-H···N14 1.85 Å; hydrogen bond O11-H···O8 1.85 Å | 0.0 |
| 2 | C1-C2-O3-C4 174°; C2-O3-C4-C5 73°; C6-C7-O8-H26 171°; C6-C7-C9-O10 -75°; C7-C9-O11-H27 -178°; O3 on C4 axial; O8 on C7 equatorial; C9 on C7 axial; C13 on C12 equatorial; hydrogen bond O8-H···N14 1.95 Å | 12.0 |
| 3 | C1-C2-O3-C4 178°; C2-O3-C4-C5 77°; C6-C7-O8-H26 -120°; C6-C7-C9-O10 118°; C7-C9-O11-H27 -179°; O3 on C4 axial; O8 on C7 equatorial; C9 on C7 axial; C13 on C12 equatorial; hydrogen bond O8-H···O10 1.96 Å | 17.0 |
| 4 | C1-C2-O3-C4 -84°; C2-O3-C4-C5 155°; C6-C7-O8-H26 -50°; C6-C7-C9-O10 -16°; C7-C9-O11-H27 8°; O3 on C4 axial; O8 on C7 equatorial; C9 on C7 axial; C13 on C12 equatorial; hydrogen bond O11-H···N14 1.76 Å | 18.8 |
| 5 | C1-C2-O3-C4 174°; C2-O3-C4-C5 73°; C6-C7-O8-H26 -146°; C6-C7-C9-O10 145°; C7-C9-O11-H27 -174°; O3 on C4 equatorial; O8 on C7 axial; C9 on C7 equatorial; C13 on C12 axial; hydrogen bond O8-H···O10 2.09 Å | 24.9 |

## CCO[C@H]1CC[C@](O)(C(=O)O)[C@@H](CN)C1

| conformer | shape | relative energy (kJ/mol) |
| --- | --- | --- |
| 1 | C1-C2-O3-C4 -175°; C2-O3-C4-C5 -56°; C6-C7-O8-H26 152°; C6-C7-C9-O10 -73°; C7-C9-O11-H27 2°; O3 on C4 equatorial; O8 on C7 axial; C9 on C7 equatorial; C13 on C12 equatorial; hydrogen bond O8-H···N14 1.83 Å; hydrogen bond O11-H···O8 1.88 Å | 0.0 |
| 2 | C1-C2-O3-C4 -175°; C2-O3-C4-C5 163°; C6-C7-O8-H26 159°; C6-C7-C9-O10 145°; C7-C9-O11-H27 -177°; O3 on C4 equatorial; O8 on C7 axial; C9 on C7 equatorial; C13 on C12 equatorial; hydrogen bond O8-H···N14 1.89 Å | 12.9 |
| 3 | C1-C2-O3-C4 -176°; C2-O3-C4-C5 162°; C6-C7-O8-H26 -112°; C6-C7-C9-O10 113°; C7-C9-O11-H27 178°; O3 on C4 equatorial; O8 on C7 axial; C9 on C7 equatorial; C13 on C12 equatorial; hydrogen bond O8-H···O10 2.03 Å | 13.9 |
| 4 | C1-C2-O3-C4 85°; C2-O3-C4-C5 85°; C6-C7-O8-H26 -109°; C6-C7-C9-O10 111°; C7-C9-O11-H27 178°; O3 on C4 equatorial; O8 on C7 axial; C9 on C7 equatorial; C13 on C12 equatorial; hydrogen bond O8-H···O10 2.03 Å | 18.1 |
| 5 | C1-C2-O3-C4 -179°; C2-O3-C4-C5 162°; C6-C7-O8-H26 38°; C6-C7-C9-O10 -68°; C7-C9-O11-H27 2°; O3 on C4 equatorial; O8 on C7 axial; C9 on C7 equatorial; C13 on C12 equatorial; hydrogen bond O11-H···O8 1.87 Å | 18.2 |

## CCO[C@H]1CC[C@@](O)(C(=O)O)[C@@H](CN)C1

| conformer | shape | relative energy (kJ/mol) |
| --- | --- | --- |
| 1 | C1-C2-O3-C4 -179°; C2-O3-C4-C5 161°; C6-C7-O8-H26 118°; C6-C7-C9-O10 -117°; C7-C9-O11-H27 179°; O3 on C4 equatorial; O8 on C7 equatorial; C9 on C7 axial; C13 on C12 equatorial; hydrogen bond O8-H···O10 1.96 Å | 0.0 |
| 2 | C1-C2-O3-C4 -176°; C2-O3-C4-C5 162°; C6-C7-O8-H26 113°; C6-C7-C9-O10 -113°; C7-C9-O11-H27 -179°; O3 on C4 equatorial; O8 on C7 equatorial; C9 on C7 axial; C13 on C12 equatorial; hydrogen bond O8-H···O10 1.99 Å | 4.8 |
| 3 | C1-C2-O3-C4 -84°; C2-O3-C4-C5 153°; C6-C7-O8-H26 -174°; C6-C7-C9-O10 -137°; C7-C9-O11-H27 179°; O3 on C4 equatorial; O8 on C7 equatorial; C9 on C7 axial; C13 on C12 equatorial; hydrogen bond O8-H···N14 1.97 Å | 5.5 |
| 4 | C1-C2-O3-C4 177°; C2-O3-C4-C5 70°; C6-C7-O8-H26 117°; C6-C7-C9-O10 -116°; C7-C9-O11-H27 16°; hydrogen bond O8-H···O10 1.90 Å; hydrogen bond O11-H···N14 1.72 Å | 6.0 |
| 5 | C1-C2-O3-C4 85°; C2-O3-C4-C5 84°; C6-C7-O8-H26 114°; C6-C7-C9-O10 -115°; C7-C9-O11-H27 -179°; O3 on C4 equatorial; O8 on C7 equatorial; C9 on C7 axial; C13 on C12 equatorial; hydrogen bond O8-H···O10 1.99 Å | 9.0 |

## CC(C)c1cccc(CCCc2ccccc2)c1

| conformer | shape | relative energy (kJ/mol) |
| --- | --- | --- |
| 1 | C1-C2-C4-C5 121°; C7-C8-C9-C10 -61°; C8-C9-C10-C11 -58°; C9-C10-C11-C12 -60°; C10-C11-C12-C13 115° | 0.0 |
| 2 | C1-C2-C4-C5 51°; C7-C8-C9-C10 58°; C8-C9-C10-C11 57°; C9-C10-C11-C12 59°; C10-C11-C12-C13 66° | 2.7 |
| 3 | C1-C2-C4-C5 -120°; C7-C8-C9-C10 -119°; C8-C9-C10-C11 59°; C9-C10-C11-C12 61°; C10-C11-C12-C13 65° | 3.1 |
| 4 | C1-C2-C4-C5 62°; C7-C8-C9-C10 -114°; C8-C9-C10-C11 61°; C9-C10-C11-C12 62°; C10-C11-C12-C13 -117° | 3.2 |
| 5 | C1-C2-C4-C5 37°; C7-C8-C9-C10 -67°; C8-C9-C10-C11 -61°; C9-C10-C11-C12 -60°; C10-C11-C12-C13 121° | 3.6 |

## CC#C[C@H]1CC[C@H]([N+](=O)[O-])C1

| conformer | shape | relative energy (kJ/mol) |
| --- | --- | --- |
| 1 | C6-C7-N8-O9 -52° | 0.0 |
| 2 | C6-C7-N8-O9 -55° | 0.0 |
| 3 | C6-C7-N8-O9 -59° | 0.1 |
| 4 | C6-C7-N8-O9 -64° | 0.3 |

## NC(=O)CON=O

| conformer | shape | relative energy (kJ/mol) |
| --- | --- | --- |
| 1 | H8-N1-C2-O3 -5°; N1-C2-C4-O5 -3°; C2-C4-O5-N6 111°; C4-O5-N6-O7 -178° | 0.0 |
| 2 | H8-N1-C2-O3 -4°; N1-C2-C4-O5 -157°; C2-C4-O5-N6 -84°; C4-O5-N6-O7 174° | 13.3 |
| 3 | H8-N1-C2-O3 -171°; N1-C2-C4-O5 -178°; C2-C4-O5-N6 -179°; C4-O5-N6-O7 -180° | 26.2 |